Calculated conformers (isolated molecules, atoms numbered as in the SMILES, hydrogens last, ±0.004 eV)

CC[C@@]1(C(F)(F)F)CCC[C@](Cc2nnon2)(OC)C1

| conformer | shape | energy above the lowest (eV) |
| --- | --- | --- |
| 1 | C1-C2-C3-C4 60°; C2-C3-C4-F5 -80°; C10-C11-C12-C13 -173°; C11-C12-C13-N14 -80°; C10-C11-O18-C19 54°; C2 on C3 equatorial; C4 on C3 axial; C12 on C11 equatorial; O18 on C11 axial | 0.000 |
| 2 | C1-C2-C3-C4 170°; C2-C3-C4-F5 -74°; C10-C11-C12-C13 -172°; C11-C12-C13-N14 87°; C10-C11-O18-C19 51°; C2 on C3 equatorial; C4 on C3 axial; C12 on C11 equatorial; O18 on C11 axial | 0.045 |
| 3 | C1-C2-C3-C4 -71°; C2-C3-C4-F5 -57°; C10-C11-C12-C13 -69°; C11-C12-C13-N14 79°; C10-C11-O18-C19 -174° | 0.082 |
| 4 | C1-C2-C3-C4 -70°; C2-C3-C4-F5 64°; C10-C11-C12-C13 -177°; C11-C12-C13-N14 84°; C10-C11-O18-C19 55° | 0.098 |
| 5 | C1-C2-C3-C4 55°; C2-C3-C4-F5 49°; C10-C11-C12-C13 -177°; C11-C12-C13-N14 83°; C10-C11-O18-C19 55° | 0.108 |

CC[C@@]1(C(F)(F)F)O[C@@](F)(S(N)(=O)=O)O[C@@]1(N(C)C)S(C)(=O)=O

| conformer | shape | energy above the lowest (eV) |
| --- | --- | --- |
| 1 | C1-C2-C3-C4 -56°; C2-C3-C4-F5 -171°; O8-C9-S11-N12 18°; C9-S11-N12-H29 60°; O15-C16-N17-C18 23°; hydrogen bond N12-H···O22 1.92 Å | 0.000 |
| 2 | C1-C2-C3-C4 -100°; C2-C3-C4-F5 -179°; O8-C9-S11-N12 16°; C9-S11-N12-H29 -72°; O15-C16-N17-C18 174°; hydrogen bond N12-H···O22 1.92 Å | 0.010 |
| 3 | C1-C2-C3-C4 -55°; C2-C3-C4-F5 75°; O8-C9-S11-N12 20°; C9-S11-N12-H29 -73°; O15-C16-N17-C18 -19°; hydrogen bond N12-H···O22 1.92 Å | 0.013 |
| 4 | C1-C2-C3-C4 -59°; C2-C3-C4-F5 64°; O8-C9-S11-N12 -65°; C9-S11-N12-H29 -104°; O15-C16-N17-C18 162° | 0.213 |
| 5 | C1-C2-C3-C4 -56°; C2-C3-C4-F5 -174°; O8-C9-S11-N12 -70°; C9-S11-N12-H29 -102°; O15-C16-N17-C18 13° | 0.259 |

CC[C@@]1(C(F)(F)F)O[C@](F)(S(N)(=O)=O)O[C@]1(N(C)C)S(C)(=O)=O

| conformer | shape | energy above the lowest (eV) |
| --- | --- | --- |
| 1 | C1-C2-C3-C4 -160°; C2-C3-C4-F5 60°; O8-C9-S11-N12 -45°; C9-S11-N12-H29 -61°; O15-C16-N17-C18 -169°; hydrogen bond N12-H···O22 1.90 Å | 0.000 |
| 2 | C1-C2-C3-C4 47°; C2-C3-C4-F5 -73°; O8-C9-S11-N12 -28°; C9-S11-N12-H29 -59°; O15-C16-N17-C18 -15°; hydrogen bond N12-H···O22 1.90 Å | 0.012 |
| 3 | C1-C2-C3-C4 49°; C2-C3-C4-F5 -74°; O8-C9-S11-N12 -23°; C9-S11-N12-H29 -59°; O15-C16-N17-C18 -167°; hydrogen bond N12-H···O22 1.91 Å | 0.067 |
| 4 | C1-C2-C3-C4 -59°; C2-C3-C4-F5 71°; O8-C9-S11-N12 57°; C9-S11-N12-H29 113°; O15-C16-N17-C18 -27° | 0.105 |
| 5 | C1-C2-C3-C4 48°; C2-C3-C4-F5 47°; O8-C9-S11-N12 64°; C9-S11-N12-H29 -113°; O15-C16-N17-C18 -25° | 0.141 |